Geometry (computed, isolated molecules, Å, at the energy minimum)

43
C19H21NOS
H 2.7690 3.9343 1.4543
H 0.6170 0.6530 4.0339
C -2.9997 -2.6084 -0.9461
H -3.0265 -1.0848 2.4200
H 1.6368 2.7044 3.1630
H 3.8743 3.5799 0.1237
N 3.0895 1.8686 0.9374
C -3.8632 -4.1060 -2.6365
C 1.2788 0.1205 0.8582
C 1.6781 1.0247 -1.5142
S 1.5623 3.6727 -0.4919
H -1.1983 -2.3718 -3.8153
H 0.0297 1.5325 -0.1962
H 2.5711 0.5743 2.4485
H -4.6759 -3.9036 -0.6567
C -3.0645 -1.5559 1.4685
C 1.0777 2.0699 2.4704
H 2.0057 -0.6390 0.5501
C 0.2933 -0.5752 1.7962
O -0.6070 0.3298 2.4117
C 1.7538 2.5134 -1.8601
H -2.8392 -4.0801 -4.5250
H 0.8618 -1.1010 2.5763
H -0.3153 -1.2990 1.2622
H 2.6804 2.7269 -2.3930
C -1.9623 -2.7125 -3.1314
H 0.9290 2.7897 -2.5194
H 3.9808 1.7511 1.3961
H -0.6610 1.8464 3.7375
H 2.6541 0.6910 -1.1757
C 2.0408 1.1696 1.6966
C -3.9197 -3.5765 -1.3556
H 0.5259 2.7184 1.7914
H -4.5808 -4.8541 -2.9413
C -0.3000 -0.3514 -0.9864
C -2.8840 -3.6718 -3.5255
C 0.0903 1.2236 3.2560
C -2.0042 -2.1696 -1.8443
C 2.9432 3.2705 0.5982
H 1.4510 0.4919 -2.4381
C -3.0569 -2.0578 0.3707
C 0.6219 0.6472 -0.4422
C -1.0578 -1.1859 -1.4259
SMILES: C#Cc1ccccc1C#C[C@@H]1CCSCN[C@H]2CCOC[C@@H]12

28
C14H9ClO3S
C 1.2817 2.6088 1.5077
H 0.4702 -3.8901 1.1326
H 0.3429 -1.1171 -2.2069
C -1.3570 1.0966 -0.6951
C -1.4437 2.0683 -1.6801
C -0.4981 -3.8484 -0.8173
H -1.6652 -4.9399 -1.8040
C 2.0517 2.8963 2.3926
Cl 0.6381 -1.5770 3.2027
C -0.6243 3.1908 -1.6141
C 0.8782 -0.4155 1.8862
O -1.4905 -0.4995 1.5866
C 0.2797 -3.4056 0.1942
H 0.8890 4.2140 -0.4863
C 0.7676 -2.1271 -0.2600
H -1.9922 0.2228 -0.7201
O -1.2129 -4.9698 -0.9565
S 1.8898 -1.0443 0.5257
H 1.4549 0.4124 2.2859
H 2.7265 3.1330 3.1780
C 0.3707 2.3539 0.4327
H -0.6838 3.9565 -2.3742
C 0.2647 3.3356 -0.5611
C 0.2490 -1.9148 -1.4946
C -0.4590 0.0736 1.3364
O -0.5332 -2.9795 -1.8563
H -2.1486 1.9536 -2.4909
C -0.4461 1.2123 0.3564
SMILES: C#Cc1ccccc1C(=O)[C@@H](Cl)Sc1coc(O)c1

23
C12H8N2O
H -1.2546 -3.2156 -0.6286
C -1.3230 -2.3922 0.0673
C 1.9393 2.2865 -0.3154
C -1.4461 -0.2946 1.8854
O 1.2840 0.9247 2.0603
N 0.8916 1.4325 -0.1102
H 2.6854 2.4267 0.4447
H 2.5804 -1.8103 -2.2008
C 0.6571 0.6888 1.0572
C -2.3836 -2.3049 0.9580
H -3.1559 -3.0603 0.9451
H -3.2652 -1.1956 2.5727
C 1.7722 2.8075 -1.5661
C 0.5757 2.2130 -2.0486
C -2.4458 -1.2584 1.8717
N 0.0461 1.3834 -1.1731
C -0.4001 -0.3572 0.9718
C 1.7449 -1.6936 -1.5562
C 0.7920 -1.5543 -0.8293
H 0.0872 2.3647 -2.9959
H -1.4709 0.5164 2.5995
C -0.3205 -1.4189 0.0591
H 2.4096 3.5118 -2.0685
SMILES: C#Cc1ccccc1C(=O)n1cccn1

29
C14H10N4O
C 1.1726 -2.7526 -1.3389
C 0.8767 3.0953 2.7214
C 0.2720 1.9459 2.2113
C 0.7281 -1.4437 -1.1394
N -0.5841 0.7070 0.6046
H -2.5772 -2.0696 -0.7143
C -1.5295 -2.2672 -0.8813
C 0.2781 3.0588 0.0838
N 0.8556 4.1175 0.6351
C 2.4233 0.5774 -1.1961
N -0.0827 0.7454 2.7992
O -2.4977 0.2440 -0.6960
H -0.9593 -0.9567 1.8910
H 0.6276 -4.8194 -1.4559
H -1.7775 -4.3889 -1.0553
H 3.1018 1.3955 -1.2030
H -0.6677 0.8664 -1.4273
H -2.7838 1.1548 -0.5933
H 0.0841 3.1289 -0.9785
C 0.2738 -3.8101 -1.3041
C -1.0963 0.2122 -0.6645
H 2.2234 -2.9263 -1.5192
C 1.6582 -0.3567 -1.1749
C -0.5801 0.0490 1.8117
C -0.6357 -1.2047 -0.9045
C -0.0333 1.9408 0.8547
N 1.1537 4.1378 1.9490
H 1.1518 3.1870 3.7627
C -1.0757 -3.5680 -1.0781
SMILES: C#Cc1ccccc1[C@@H](O)n1cnc2cnncc21

18
C9H7NO
H 0.0156 -3.2971 3.1082
C 0.0294 1.5843 -1.4063
C 0.1149 -0.1061 0.3331
H -2.3293 -1.8876 -3.1311
C -0.2429 -1.4397 0.8185
C 1.2051 2.0310 0.6432
C -1.7493 -1.2625 -2.4986
O -0.3202 -3.1228 2.2262
H -0.3071 1.8869 -2.3871
H 1.0381 3.4233 -0.9893
H 1.7920 2.6968 1.2594
H 1.1972 0.4448 2.0907
C -1.0913 -0.5507 -1.7790
C 0.8747 0.7713 1.1130
C -0.3110 0.3081 -0.9408
H -0.8318 -2.0947 0.1839
N 0.1338 -1.8259 1.9769
C 0.7820 2.4405 -0.6208
SMILES: C#Cc1ccccc1/C=N/O

18
C9H7NO
H 0.5258 0.0118 3.5202
H -3.2139 -2.9052 -1.1001
C 1.0115 1.0409 0.3247
H -1.0556 -0.2348 -2.1315
C -0.6920 -0.6684 0.4265
C -0.1590 0.2633 -1.7867
H 1.6063 1.7344 -0.2423
C -0.5219 -0.7396 1.8112
H 1.8797 1.6087 2.1930
C 0.0868 0.2271 -0.3406
H 2.0505 1.6767 -3.2156
H -1.1243 -1.4373 2.3741
C -2.4888 -2.2598 -0.6703
C -1.6635 -1.5262 -0.1824
N 0.5052 0.7674 -2.7606
C 1.1624 0.9665 1.7027
O 1.6889 1.4008 -2.3708
C 0.4019 0.0736 2.4486
SMILES: C#Cc1ccccc1/C=N\O